**Conformers, calculated (gas phase, atoms numbered as in the SMILES, hydrogens last, from a machine-learned potential, ±0.1 kcal/mol)**

CC(C)[C@@]12CC[C@@H](/C=N\c3nnno3)C[C@H]1OCOC2:

conformer,shape,relative energy (kcal/mol)
1,C1-C2-C4-C5 70°; C6-C7-C8-N9 -103°; C8-N9-C10-N11 54°; C2 on C4 axial; C20 on C4 equatorial; C8 on C7 equatorial; O17 on C16 equatorial; C2 on C4 axial; C5 on C4 equatorial; C15 on C16 equatorial,0.00
2,C1-C2-C4-C5 -165°; C6-C7-C8-N9 87°; C8-N9-C10-N11 -73°; C2 on C4 axial; C20 on C4 equatorial; C8 on C7 equatorial; O17 on C16 equatorial; C2 on C4 axial; C5 on C4 equatorial; C15 on C16 equatorial,1.45
3,C1-C2-C4-C5 52°; C6-C7-C8-N9 40°; C8-N9-C10-N11 73°; C2 on C4 axial; C20 on C4 equatorial; C8 on C7 equatorial; O17 on C16 equatorial; C2 on C4 axial; C5 on C4 equatorial; C15 on C16 equatorial,1.70
4,C1-C2-C4-C5 85°; C6-C7-C8-N9 -103°; C8-N9-C10-N11 54°; C2 on C4 axial; C20 on C4 equatorial; C8 on C7 equatorial; O17 on C16 equatorial; C2 on C4 axial; C5 on C4 equatorial; C15 on C16 equatorial,2.73
5,C1-C2-C4-C5 84°; C6-C7-C8-N9 -134°; C8-N9-C10-N11 -54°; C2 on C4 axial; C20 on C4 equatorial; C8 on C7 equatorial; O17 on C16 equatorial; C2 on C4 axial; C5 on C4 equatorial; C15 on C16 equatorial,2.91

NC(=O)CNc1cccc(CO)c1:

conformer,shape,relative energy (kcal/mol)
1,H14-N1-C2-O3 6°; N1-C2-C4-N5 21°; C2-C4-N5-C6 84°; C4-N5-C6-C7 -21°; C9-C10-C11-O12 -144°,0.00
2,H14-N1-C2-O3 173°; N1-C2-C4-N5 21°; C2-C4-N5-C6 84°; C4-N5-C6-C7 161°; C9-C10-C11-O12 56°,0.31
3,H14-N1-C2-O3 -7°; N1-C2-C4-N5 -21°; C2-C4-N5-C6 -85°; C4-N5-C6-C7 23°; C9-C10-C11-O12 173°,0.63
4,H14-N1-C2-O3 7°; N1-C2-C4-N5 22°; C2-C4-N5-C6 83°; C4-N5-C6-C7 162°; C9-C10-C11-O12 14°,0.94
5,H14-N1-C2-O3 172°; N1-C2-C4-N5 20°; C2-C4-N5-C6 84°; C4-N5-C6-C7 -21°; C9-C10-C11-O12 31°,1.43

O=C[C@@H]1NCC[C@@H]2SCC[C@@H]2O1:

conformer,shape,relative energy (kcal/mol)
1,O1-C2-C3-N4 5°,0.00
2,O1-C2-C3-N4 -30°,0.70
3,O1-C2-C3-N4 -25°,1.18
4,O1-C2-C3-N4 -121°,1.52
5,O1-C2-C3-N4 -38°,1.63

O=C[C@@H]1NCC[C@@H]2SCC[C@H]2O1:

conformer,shape,relative energy (kcal/mol)
1,O1-C2-C3-N4 20°,0.00
2,O1-C2-C3-N4 -23°; hydrogen bond N4-H···O1 2.20 Å,1.30
3,O1-C2-C3-N4 109°,1.74
4,O1-C2-C3-N4 -23°; hydrogen bond N4-H···O1 2.20 Å,2.88

O=C[C@@H]1NCC[C@H]2SCC[C@@H]2O1:

conformer,shape,relative energy (kcal/mol)
1,O1-C2-C3-N4 -21°; hydrogen bond N4-H···O1 2.20 Å,0.00
2,O1-C2-C3-N4 -119°,0.55
3,O1-C2-C3-N4 -28°,0.57
4,O1-C2-C3-N4 9°,1.00
5,O1-C2-C3-N4 104°,2.99

O=C[C@@H]1NCC[C@H]2SCC[C@H]2O1:

conformer,shape,relative energy (kcal/mol)
1,O1-C2-C3-N4 -26°,0.00
2,O1-C2-C3-N4 -27°,0.46
3,O1-C2-C3-N4 -32°,1.60
4,O1-C2-C3-N4 13°,1.96
5,O1-C2-C3-N4 7°,2.49